# Calculated acidities of NC(=O)c1cc(=O)c2ccccc2o1 (isolated molecules, 298.15 K, machine-learned potential, ±0.03 eV)

ion formed                    atom  deprotonation enthalpy (eV)
[NH-]C(=O)c1cc(=O)c2ccccc2o1  N     14.971